# Computed heats of reaction (gas phase, 298.15 K, machine-learned potential, ±0.019 eV)

reaction	type	heat of reaction (eV)	Gibbs energy of reaction (eV)
CPC=O + hydrogen, [H][H] ⇌ CPCO	hydrogenation of the C=O bond	-0.765	-0.380
CPC=O + hydrogen cyanide, C#N ⇌ CPC(O)C#N	addition of hydrogen cyanide to the carbonyl group	-0.555	-0.075
CPC=O + hydrogen peroxide, OO ⇌ CPC(=O)O + water, O	oxidation of the C(=O)-H group with hydrogen peroxide	-3.808	-3.750
CPC=O + chlorine, ClCl ⇌ O=CPCCl + hydrogen chloride, Cl	chlorination of a saturated carbon	-1.029	-1.013
CPC=O + water, O ⇌ CPC(O)O	hydration of the carbonyl group	-0.209	0.286
CPC=O + hydroxylamine, NO ⇌ CPC=NO + water, O	oxime formation	-0.610	-0.536
CPC=O + methanol, CO ⇌ COC(O)PC	addition of methanol to the carbonyl group	-0.429	0.121
CPC=O + methylamine, CN ⇌ CN=CPC + water, O	imine formation with methylamine	-0.248	-0.184